Conformers of CC(=O)c1cc(NO)c2ccc([N+](=O)[O-])nc2c1, calculated (isolated molecules, atoms numbered as in the SMILES, hydrogens last, from a machine-learned potential, ±0.004 eV)

conformer,shape,ΔE (eV)
1,C1-C2-C4-C5 177°; C5-C6-N7-O8 -14°; C6-N7-O8-H24 120°; C11-C12-N13-O14 178°,0.000
2,C1-C2-C4-C5 179°; C5-C6-N7-O8 -114°; C6-N7-O8-H24 -138°; C11-C12-N13-O14 178°,0.038
3,C1-C2-C4-C5 -1°; C5-C6-N7-O8 12°; C6-N7-O8-H24 -123°; C11-C12-N13-O14 -178°,0.063
4,C1-C2-C4-C5 -178°; C5-C6-N7-O8 -119°; C6-N7-O8-H24 54°; C11-C12-N13-O14 178°,0.088
5,C1-C2-C4-C5 -177°; C5-C6-N7-O8 -11°; C6-N7-O8-H24 -54°; C11-C12-N13-O14 0°,0.115